## Reaction thermochemistry, computed (isolated molecules, 298.15 K, ±1.8 to 4 kJ/mol)

reaction: type | ΔH (kJ/mol)
NCC1CCC1c1ccc([N+](=O)[O-])cc1 + C -> CC1CCC1c1ccc([N+](=O)[O-])cc1 + CN: exchange of groups with methane | 19.6
NCC1CCC1c1ccc([N+](=O)[O-])cc1 + [H][H] -> CC(CN)C(C)c1ccc([N+](=O)[O-])cc1: opening of the four-membered ring with hydrogen | -139.2
NCC1CCC1c1ccc([N+](=O)[O-])cc1 + ClCl -> NCC1CCC1c1ccc([N+](=O)[O-])cc1Cl + Cl: chlorination of the aromatic ring | -118.0
NCC1CCC1c1ccc([N+](=O)[O-])cc1 + ClCl -> NCC1CCC1c1ccc([N+](=O)[O-])c(Cl)c1 + Cl: chlorination of the aromatic ring | -94.9
ON=CCNc1cccc(F)c1 + O[N+](=O)[O-] -> O=[N+]([O-])c1ccc(NCC=NO)cc1F + O: nitration of the aromatic ring with nitric acid | -107.6
ON=CCNc1cccc(F)c1 + C -> C=NO + CCNc1cccc(F)c1: exchange of groups with methane | 24.5
ON=CCNc1cccc(F)c1 + [H][H] -> ONCCNc1cccc(F)c1: hydrogenation of the C=N bond | -64.1
ON=CCNc1cccc(F)c1 + ClCl -> ON=CCNc1ccc(Cl)c(F)c1 + Cl: chlorination of the aromatic ring | -110.9
Clc1cccc2cc(C3CC3)[nH]c12 + [H][H] -> CCCc1cc2cccc(Cl)c2[nH]1: opening of the three-membered ring with hydrogen | -151.6
Clc1cccc2cc(C3CC3)[nH]c12 + [H][H] -> CC(C)c1cc2cccc(Cl)c2[nH]1: opening of the three-membered ring with hydrogen | -153.1
Clc1cccc2cc(C3CC3)[nH]c12 + O[N+](=O)[O-] -> O=[N+]([O-])c1ccc(Cl)c2[nH]c(C3CC3)cc12 + O: nitration of the aromatic ring with nitric acid | -132.0
Clc1cccc2cc(C3CC3)[nH]c12 + O[N+](=O)[O-] -> O=[N+]([O-])c1ccc2cc(C3CC3)[nH]c2c1Cl + O: nitration of the aromatic ring with nitric acid | -107.0
CCC(O)CC#N -> CC=CCC#N + O: loss of water | 46.0
CCC(O)CC#N + C -> CCC + N#CCCO: exchange of groups with methane | 30.6
CCC(O)CC#N + ClCl -> N#CCC(O)CCCl + Cl: chlorination of a saturated carbon | -117.5
CCC(O)CC#N + ClCl -> CCC(O)(Cl)CC#N + Cl: chlorination of a saturated carbon | -135.9
COc1cccc([N+](=O)[O-])c1 + ClCl -> COc1cc(Cl)cc([N+](=O)[O-])c1 + Cl: chlorination of the aromatic ring | -116.5
COc1cccc([N+](=O)[O-])c1 + ClCl -> COc1ccc(Cl)c([N+](=O)[O-])c1 + Cl: chlorination of the aromatic ring | -91.0
COc1cccc([N+](=O)[O-])c1 + 3 [H][H] -> COc1cccc(N)c1 + 2 O: reduction of the nitro group with hydrogen | -456.2
COc1cccc([N+](=O)[O-])c1 + O[N+](=O)[O-] -> COc1ccc([N+](=O)[O-])c([N+](=O)[O-])c1 + O: nitration of the aromatic ring with nitric acid | -82.0
O=CCN=Cc1ccc(Cl)cc1 + C -> C=O + CCN=Cc1ccc(Cl)cc1: exchange of groups with methane | 35.2
O=CCN=Cc1ccc(Cl)cc1 + C#N -> N#CC(O)CN=Cc1ccc(Cl)cc1: addition of hydrogen cyanide to the carbonyl group | -68.5
O=CCN=Cc1ccc(Cl)cc1 + ClCl -> O=CCN=Cc1ccc(Cl)cc1Cl + Cl: chlorination of the aromatic ring | -114.8
O=CCN=Cc1ccc(Cl)cc1 + C -> CC=O + CN=Cc1ccc(Cl)cc1: exchange of groups with methane | 7.6
C[Si](C)(C)c1nnn[nH]1 + ClCl -> C[Si](C)(CCl)c1nnn[nH]1 + Cl: chlorination of a saturated carbon | -110.7
CC(=O)NCC(=S)OCCC#N + C -> CCNC(C)=O + N#CCCOC=S: exchange of groups with methane | 36.3
CC(=O)NCC(=S)OCCC#N + ClCl -> CC(=O)NCC(=S)OC(Cl)CC#N + Cl: chlorination of a saturated carbon | -118.0
CC(=O)NCC(=S)OCCC#N + ClCl -> CC(=O)NC(Cl)C(=S)OCCC#N + Cl: chlorination of a saturated carbon | -116.8
CC(=O)NCC(=S)OCCC#N + C -> C#N + CCCOC(=S)CNC(C)=O: exchange of groups with methane | 29.5
CC#CC[N+](=O)[O-] + 3 [H][H] -> CC#CCN + 2 O: reduction of the nitro group with hydrogen | -445.7
CC#CC[N+](=O)[O-] + [H][H] -> CC=CC[N+](=O)[O-]: hydrogenation of the C#C bond to C=C | -178.2
CC#CC[N+](=O)[O-] + ClCl -> CC#CC(Cl)[N+](=O)[O-] + Cl: chlorination of a saturated carbon | -93.6
CC#CC[N+](=O)[O-] + C -> C#CC + CC[N+](=O)[O-]: exchange of groups with methane | 3.5
NS(=O)(=O)c1ccc2cccnc2c1 + O[N+](=O)[O-] -> NS(=O)(=O)c1ccc2cc([N+](=O)[O-])cnc2c1 + O: nitration of the aromatic ring with nitric acid | -114.9
NS(=O)(=O)c1ccc2cccnc2c1 + O[N+](=O)[O-] -> NS(=O)(=O)c1ccc2c([N+](=O)[O-])ccnc2c1 + O: nitration of the aromatic ring with nitric acid | -101.1
NS(=O)(=O)c1ccc2cccnc2c1 + ClCl -> NS(=O)(=O)c1ccc2ccc(Cl)nc2c1 + Cl: chlorination of the aromatic ring | -129.6
NS(=O)(=O)c1ccc2cccnc2c1 + ClCl -> NS(=O)(=O)c1ccc2cc(Cl)cnc2c1 + Cl: chlorination of the aromatic ring | -118.4
CS(=O)(=O)c1ncccc1C1CC1 + [H][H] -> CC(C)c1cccnc1S(C)(=O)=O: opening of the three-membered ring with hydrogen | -155.8
CS(=O)(=O)c1ncccc1C1CC1 + ClCl -> O=S(=O)(CCl)c1ncccc1C1CC1 + Cl: chlorination of a saturated carbon | -94.5
CS(=O)(=O)c1ncccc1C1CC1 + ClCl -> CS(=O)(=O)c1ncccc1C1(Cl)CC1 + Cl: chlorination of a saturated carbon | -110.0
CS(=O)(=O)c1ncccc1C1CC1 + O[N+](=O)[O-] -> CS(=O)(=O)c1nc([N+](=O)[O-])ccc1C1CC1 + O: nitration of the aromatic ring with nitric acid | -116.7
N=C(N)CCF + C -> CCCF + N=CN: exchange of groups with methane | 28.3
N=C(N)CCF + C -> CCC(=N)N + CF: exchange of groups with methane | 27.0
N=C(N)CCF + [H][H] -> NC(N)CCF: hydrogenation of the C=N bond | -53.0
N=C(N)CCF + ClCl -> N=C(N)C(Cl)CF + Cl: chlorination of a saturated carbon | -113.1